**Computed interaction energies of acetic acid, CC(=O)O and dimethyl disulfide, CSSC, H···S (isolated molecules, molecules kept rigid in the shapes that they have in contact, zero with the same shapes far apart, from a machine-learned potential, ±0.004 eV)**

{"distance_angstrom": 1.92, "energy_ev": -0.117}
{"distance_angstrom": 2.12, "energy_ev": -0.265}
{"distance_angstrom": 2.32, "energy_ev": -0.297}
{"distance_angstrom": 2.52, "energy_ev": -0.278}
{"distance_angstrom": 2.72, "energy_ev": -0.241}
{"distance_angstrom": 3.02, "energy_ev": -0.181}
{"distance_angstrom": 3.32, "energy_ev": -0.131}
{"distance_angstrom": 3.82, "energy_ev": -0.075}
{"distance_angstrom": 4.32, "energy_ev": -0.043}
{"distance_angstrom": 5.32, "energy_ev": -0.016}
{"distance_angstrom": 6.32, "energy_ev": -0.007}
{"distance_angstrom": 8.32, "energy_ev": -0.002}